Calculated positions (nm), relaxed molecules. Atoms in the order of the SMILES, hydrogens last

Positions:
O1 -0.0889 -0.1411 0.0537
C2 0.0147 -0.1334 -0.0041
C3 0.0879 -0.0155 -0.0475
C4 0.0385 0.1070 -0.0238
C5 -0.0893 0.1401 0.0456
O6 -0.1000 0.2815 0.0457
N7 0.0846 -0.2687 -0.0399
O8 0.1942 -0.2621 -0.0937
O9 0.0241 -0.3695 -0.0110
H10 0.1815 -0.0297 -0.0986
H11 0.0949 0.1930 -0.0574
H12 -0.1733 0.0931 -0.0064
H13 -0.0882 0.0995 0.1471
H14 -0.1810 0.3057 0.0905

Bonds of each atom but hydrogen, with their lengths:
O1: C2 0.1189
C2: O1 0.1189, C3 0.1454, N7 0.1564
C3: C2 0.1454, C4 0.1342, H10 0.1076
C4: C3 0.1342, C5 0.1491, H11 0.1082
C5: C4 0.1491, O6 0.1418, H12 0.1094, H13 0.1093
O6: C5 0.1418, H14 0.0957
N7: C2 0.1564, O8 0.1223, O9 0.1211
O8: N7 0.1223
O9: N7 0.1211

Double bonds: O1=C2, C3=C4, N7=O8

SMILES: O=C(/C=C\CO)[N+](=O)[O-]

Positions:
N1 -0.1415 0.3013 -0.2210
C2 -0.1121 0.1784 -0.2707
O3 -0.1641 0.1313 -0.3699
C4 -0.0028 0.1046 -0.1946
C5 0.0182 -0.0403 -0.2369
C6 0.0773 -0.1068 -0.1121
C7 -0.0006 -0.0444 0.0037
C8 0.0628 -0.0538 0.1404
C9 -0.0182 -0.0123 0.2653
C10 0.0471 -0.1302 0.3408
C11 0.0792 -0.1939 0.2038
C12 -0.0246 0.0979 -0.0434
O13 -0.0533 0.1921 0.0271
H14 -0.2213 0.3476 -0.2607
H15 -0.1168 0.3207 -0.1252
H16 0.0893 0.1624 -0.2076
H17 -0.0784 -0.0843 -0.2619
H18 0.0816 -0.0495 -0.3247
H19 0.1831 -0.0813 -0.1021
H20 0.0695 -0.2153 -0.1143
H21 -0.1004 -0.0906 0.0074
H22 0.1590 -0.0019 0.1398
H23 -0.1247 -0.0297 0.2493
H24 -0.0043 0.0884 0.3034
H25 -0.0145 -0.1870 0.4100
H26 0.1381 -0.0989 0.3918
H27 0.1743 -0.2451 0.1913
H28 -0.0015 -0.2599 0.1715

Bonds of each atom but hydrogen, with their lengths:
N1: C2 0.1358, H14 0.1004, H15 0.1008
C2: N1 0.1358, O3 0.1215, C4 0.1523
O3: C2 0.1215
C4: C2 0.1523, C5 0.1524, C12 0.1529, H16 0.1095
C5: C4 0.1524, C6 0.1533, H17 0.1091, H18 0.1087
C6: C5 0.1533, C7 0.1529, H19 0.1093, H20 0.1088
C7: C6 0.1529, C8 0.1510, C12 0.1518, H21 0.1100
C8: C7 0.1510, C9 0.1545, C11 0.1546, H22 0.1093
C9: C8 0.1545, C10 0.1545, H23 0.1091, H24 0.1086
C10: C9 0.1545, C11 0.1545, H25 0.1087, H26 0.1089
C11: C8 0.1546, C10 0.1545, H27 0.1087, H28 0.1091
C12: C4 0.1529, C7 0.1518, O13 0.1211
O13: C12 0.1211

Double bonds: C2=O3, C12=O13

SMILES: NC(=O)[C@@H]1CC[C@@H](C2CCC2)C1=O

Positions:
O1 -0.0364 -0.3189 0.0984
C2 0.0720 -0.2434 0.0460
C3 0.0377 -0.0986 0.0256
C4 -0.0096 -0.0217 0.1326
C5 -0.0417 0.1116 0.1155
C6 -0.0268 0.1698 -0.0105
O7 -0.0616 0.3029 -0.0149
O8 -0.0398 0.3560 -0.1470
C9 0.0195 0.0965 -0.1184
C10 0.0510 -0.0380 -0.0986
H11 -0.1124 -0.3039 0.0418
H12 0.1075 -0.2861 -0.0482
H13 0.1519 -0.2539 0.1193
H14 -0.0213 -0.0677 0.2298
H15 -0.0777 0.1719 0.1976
H16 -0.1307 0.3769 -0.1713
H17 0.0313 0.1429 -0.2148
H18 0.0872 -0.0961 -0.1824

Bonds of each atom but hydrogen, with their lengths:
O1: C2 0.1421, H11 0.0959
C2: O1 0.1421, C3 0.1502, H12 0.1093, H13 0.1089
C3: C2 0.1502, C4 0.1400, C10 0.1388
C4: C3 0.1400, C5 0.1382, H14 0.1082
C5: C4 0.1382, C6 0.1396, H15 0.1080
C6: C5 0.1396, O7 0.1376, C9 0.1384
O7: C6 0.1376, O8 0.1440
O8: O7 0.1440, H16 0.0964
C9: C6 0.1384, C10 0.1396, H17 0.1076
C10: C3 0.1388, C9 0.1396, H18 0.1082

Aromatic bonds: C3:C4, C3:C10, C4:C5, C5:C6, C6:C9, C9:C10

SMILES: OCc1ccc(OO)cc1

Positions:
C1 0.3464 0.0227 -0.1971
C2 0.2233 0.0782 -0.1413
C3 0.1225 0.1252 -0.0945
C4 -0.0017 0.1798 -0.0398
C5 -0.1113 0.0732 -0.0175
C6 -0.1431 -0.0015 -0.1463
C7 -0.2136 0.0814 -0.2499
O8 -0.2500 0.1955 -0.2336
C9 -0.0757 -0.0198 0.0959
C10 0.0119 -0.1272 0.0791
C11 0.0460 -0.2095 0.1859
C12 -0.0089 -0.1832 0.3100
F13 0.0234 -0.2627 0.4135
C14 -0.0962 -0.0783 0.3309
C15 -0.1289 0.0029 0.2228
H16 0.3931 -0.0461 -0.1269
H17 0.3262 -0.0313 -0.2894
H18 0.4175 0.1020 -0.2192
H19 -0.0407 0.2560 -0.1074
H20 0.0191 0.2287 0.0556
H21 -0.2010 0.1284 0.0114
H22 -0.2072 -0.0880 -0.1263
H23 -0.0525 -0.0419 -0.1927
H24 -0.2327 0.0302 -0.3459
H25 0.0555 -0.1465 -0.0178
H26 0.1137 -0.2927 0.1738
H27 -0.1374 -0.0612 0.4293
H28 -0.1975 0.0854 0.2376

Bonds of each atom but hydrogen, with their lengths:
C1: C2 0.1461, H16 0.1088, H17 0.1088, H18 0.1088
C2: C1 0.1461, C3 0.1207
C3: C2 0.1207, C4 0.1463
C4: C3 0.1463, C5 0.1545, H19 0.1091, H20 0.1092
C5: C4 0.1545, C6 0.1523, C9 0.1509, H21 0.1092
C6: C5 0.1523, C7 0.1503, H22 0.1095, H23 0.1095
C7: C6 0.1503, O8 0.1209, H24 0.1105
O8: C7 0.1209
C9: C5 0.1509, C10 0.1396, C15 0.1395
C10: C9 0.1396, C11 0.1391, H25 0.1080
C11: C10 0.1391, C12 0.1382, H26 0.1079
C12: C11 0.1382, F13 0.1344, C14 0.1381
F13: C12 0.1344
C14: C12 0.1381, C15 0.1391, H27 0.1080
C15: C9 0.1395, C14 0.1391, H28 0.1083

Double bond: C7=O8
Triple bond: C2#C3
Aromatic bonds: C9:C10, C9:C15, C10:C11, C11:C12, C12:C14, C14:C15

SMILES: CC#CC[C@@H](CC=O)c1ccc(F)cc1